Conformers, calculated (gas phase, atoms numbered as in the SMILES, hydrogens last, ±0.004 eV)

C=Cc1cc(C(=O)OC)c(Cl)o1

conformer: shape | energy above the lowest (eV)
- 1: C1-C2-C3-C4 179°; C4-C5-C6-O7 1°; C5-C6-O8-C9 180° | 0.000
- 2: C1-C2-C3-C4 -180°; C4-C5-C6-O7 180°; C5-C6-O8-C9 -180° | 0.004
- 3: C1-C2-C3-C4 0°; C4-C5-C6-O7 0°; C5-C6-O8-C9 180° | 0.059

C=Cc1cc(NC(C)=O)c(S(C)(=O)=O)o1

- 1: C1-C2-C3-C4 -178°; C4-C5-N6-C7 -2°; C5-N6-C7-C8 -178°; C5-C10-S11-C12 -111°; hydrogen bond N6-H···O13 2.04 Å | 0.000
- 2: C1-C2-C3-C4 3°; C4-C5-N6-C7 0°; C5-N6-C7-C8 179°; C5-C10-S11-C12 -113°; hydrogen bond N6-H···O13 2.03 Å | 0.044
- 3: C1-C2-C3-C4 -178°; C4-C5-N6-C7 -124°; C5-N6-C7-C8 -165°; C5-C10-S11-C12 -98° | 0.222
- 4: C1-C2-C3-C4 177°; C4-C5-N6-C7 10°; C5-N6-C7-C8 -2°; C5-C10-S11-C12 108°; hydrogen bond N6-H···O13 2.04 Å | 0.245
- 5: C1-C2-C3-C4 -177°; C4-C5-N6-C7 7°; C5-N6-C7-C8 -1°; C5-C10-S11-C12 -109°; hydrogen bond N6-H···O13 2.04 Å | 0.248

C=Cc1cc(S(C)(=O)=O)oc1CC

- 1: C1-C2-C3-C4 -1°; C4-C5-S6-C7 -111°; O10-C11-C12-C13 70° | 0.000
- 2: C1-C2-C3-C4 -1°; C4-C5-S6-C7 -112°; O10-C11-C12-C13 -68° | 0.003
- 3: C1-C2-C3-C4 152°; C4-C5-S6-C7 112°; O10-C11-C12-C13 -80° | 0.055

C=Cc1cc([N+](=O)[O-])c(N)o1

- 1: C1-C2-C3-C4 -179°; C4-C5-N6-O7 -179°; C5-C9-N10-H16 -13°; hydrogen bond N10-H···O7 2.14 Å | 0.000
- 2: C1-C2-C3-C4 -1°; C4-C5-N6-O7 178°; C5-C9-N10-H16 162°; hydrogen bond N10-H···O7 2.15 Å | 0.075